Effects of one substituent, computed (gas phase, 298.15 K, ±0.03 eV):

Bond dissociation enthalpy

substituent: molecule | product | bond dissociation enthalpy (eV)
vinyl: C=CCNS(=O)(=O)c1cccc(SC)c1 | [CH2]C=C + CSc1cccc(S([NH])(=O)=O)c1 | 3.257
ethynyl: C#CCNS(=O)(=O)c1cccc(SC)c1 | C#C[CH2] + CSc1cccc(S([NH])(=O)=O)c1 | 3.324
cyano: CSc1cccc(S(=O)(=O)NCC#N)c1 | CSc1cccc(S([NH])(=O)=O)c1 + [CH2]C#N | 3.411
mercapto: CSc1cccc(S(=O)(=O)NCS)c1 | CSc1cccc(S([NH])(=O)=O)c1 + [CH2]S | 3.584
dimethylamino: CSc1cccc(S(=O)(=O)NCN(C)C)c1 | CSc1cccc(S([NH])(=O)=O)c1 + [CH2]N(C)C | 3.648
amino: CSc1cccc(S(=O)(=O)NCN)c1 | CSc1cccc(S([NH])(=O)=O)c1 + [CH2]N | 3.678
carboxy: CSc1cccc(S(=O)(=O)NCC(=O)O)c1 | CSc1cccc(S([NH])(=O)=O)c1 + [CH2]C(=O)O | 3.723
methoxycarbonyl: COC(=O)CNS(=O)(=O)c1cccc(SC)c1 | [CH2]C(=O)OC + CSc1cccc(S([NH])(=O)=O)c1 | 3.751
cyclopropyl: CSc1cccc(S(=O)(=O)NCC2CC2)c1 | CSc1cccc(S([NH])(=O)=O)c1 + [CH2]C1CC1 | 3.814
H: CNS(=O)(=O)c1cccc(SC)c1 | [CH3] + CSc1cccc(S([NH])(=O)=O)c1 | 3.844
trifluoromethyl: CSc1cccc(S(=O)(=O)NCC(F)(F)F)c1 | CSc1cccc(S([NH])(=O)=O)c1 + [CH2]C(F)(F)F | 3.863
methoxy: COCNS(=O)(=O)c1cccc(SC)c1 | [CH2]OC + CSc1cccc(S([NH])(=O)=O)c1 | 3.878
methyl: CCNS(=O)(=O)c1cccc(SC)c1 | [CH2]C + CSc1cccc(S([NH])(=O)=O)c1 | 3.888
isopropyl: CSc1cccc(S(=O)(=O)NCC(C)C)c1 | CSc1cccc(S([NH])(=O)=O)c1 + [CH2]C(C)C | 3.927
tert-butyl: CSc1cccc(S(=O)(=O)NCC(C)(C)C)c1 | CSc1cccc(S([NH])(=O)=O)c1 + [CH2]C(C)(C)C | 3.960
methylsulfonyl: CSc1cccc(S(=O)(=O)NCS(C)(=O)=O)c1 | CSc1cccc(S([NH])(=O)=O)c1 + [CH2]S(C)(=O)=O | 3.964
aminomethyl: CSc1cccc(S(=O)(=O)NCCN)c1 | CSc1cccc(S([NH])(=O)=O)c1 + [CH2]CN | 3.972
hydroxymethyl: CSc1cccc(S(=O)(=O)NCCO)c1 | CSc1cccc(S([NH])(=O)=O)c1 + [CH2]CO | 3.972
hydroxy: CSc1cccc(S(=O)(=O)NCO)c1 | CSc1cccc(S([NH])(=O)=O)c1 + [CH2]O | 3.992
fluoro: CSc1cccc(S(=O)(=O)NCF)c1 | CSc1cccc(S([NH])(=O)=O)c1 + [CH2]F | 4.137

Loss of water

substituent: molecule | product | reaction enthalpy (eV)
carboxy: NC(O)(CC(=O)O)[N+](=O)[O-] | NC(=CC(=O)O)[N+](=O)[O-] + O | 0.439
methoxy: COCC(N)(O)[N+](=O)[O-] | COC=C(N)[N+](=O)[O-] + O | 0.653
dimethylphosphino: CP(C)CC(N)(O)[N+](=O)[O-] | CP(C)C=C(N)[N+](=O)[O-] + O | 0.655
allyl: C=CCCC(N)(O)[N+](=O)[O-] | C=CCC=C(N)[N+](=O)[O-] + O | 0.695
cyanomethyl: N#CCCC(N)(O)[N+](=O)[O-] | N#CCC=C(N)[N+](=O)[O-] + O | 0.769
2-oxopropyl: CC(=O)CCC(N)(O)[N+](=O)[O-] | CC(=O)CC=C(N)[N+](=O)[O-] + O | 0.776
H: CC(N)(O)[N+](=O)[O-] | C=C(N)[N+](=O)[O-] + O | 0.847